Reaction thermochemistry (calculated, gas phase, 298.15 K, ±2 kJ/mol):

reaction: heat of reaction (kJ/mol)
- O=CC=CC(O)C=O + ClCl -> O=CC=CC(O)(Cl)C=O + Cl: -132.1
- O=CC=CC(O)C=O + O -> O=CCC(O)C(O)C=O: -52.2